A distorted molecule: calculated positions (Å) and forces (kcal/mol/Å, ±0.2); atoms in the order of the SMILES, hydrogens last

CN(C)[C@@H]1C=C1c1ccc([N+](=O)[O-])cc1:

Energy above the relaxed shape: 38.1 kcal/mol

| atom | x (Å) | y (Å) | z (Å) | Fx (kcal/mol/Å) | Fy (kcal/mol/Å) | Fz (kcal/mol/Å) |
| --- | --- | --- | --- | --- | --- | --- |
| C1 | 2.343 | -2.326 | -2.405 | -122.4 | -83.7 | -21.1 |
| N2 | 1.670 | -1.547 | -1.387 | 142.2 | 19.3 | 7.5 |
| C3 | 2.288 | -0.223 | -1.382 | 21.3 | -60.6 | -86.4 |
| C4 | 0.352 | -1.536 | -1.396 | -121.7 | -39.2 | -3.3 |
| C5 | -0.537 | -0.566 | -2.164 | -5.6 | -1.4 | -102.1 |
| C6 | -0.475 | -0.397 | -0.915 | -12.1 | 4.3 | 75.2 |
| C7 | -0.987 | 0.272 | 0.289 | 29.2 | -25.1 | -36.7 |
| C8 | -0.437 | -0.141 | 1.485 | 15.5 | -4.0 | 52.0 |
| C9 | -0.763 | 0.546 | 2.676 | -9.0 | 8.6 | -18.1 |
| C10 | -1.610 | 1.662 | 2.562 | 8.7 | -43.0 | -28.8 |
| N11 | -1.989 | 2.328 | 3.765 | -24.8 | 66.2 | 7.8 |
| O12 | -1.533 | 2.010 | 4.853 | -0.9 | -9.9 | -9.4 |
| O13 | -2.743 | 3.324 | 3.600 | 16.7 | -29.8 | 10.9 |
| C14 | -2.171 | 2.053 | 1.325 | 16.3 | -23.3 | 12.3 |
| C15 | -1.872 | 1.320 | 0.160 | 21.9 | 8.2 | 111.1 |
| H16 | 2.134 | -2.056 | -3.445 | -0.2 | 18.3 | -1.3 |
| H17 | 3.337 | -2.536 | -2.324 | 61.6 | 0.6 | 21.6 |
| H18 | 1.797 | -3.420 | -2.407 | 30.8 | 52.7 | 5.4 |
| H19 | 3.347 | -0.389 | -1.409 | 13.0 | 5.7 | 16.9 |
| H20 | 1.924 | 0.365 | -0.664 | -23.9 | 51.5 | 69.3 |
| H21 | 2.097 | 0.236 | -2.358 | -5.6 | 10.5 | -2.2 |
| H22 | -0.056 | -2.586 | -1.281 | 5.7 | 26.2 | -1.4 |
| H23 | -0.910 | -0.272 | -3.168 | 4.6 | -4.2 | 26.0 |
| H24 | 0.304 | -0.975 | 1.564 | -20.2 | 18.5 | -10.4 |
| H25 | -0.404 | 0.288 | 3.666 | 2.2 | -3.0 | -7.0 |
| H26 | -2.798 | 2.903 | 1.384 | -13.1 | 13.9 | -10.0 |
| H27 | -2.190 | 1.644 | -0.727 | -30.2 | 22.8 | -77.8 |